Bond lengths and angles (calculated, isolated molecules, atoms numbered as in the SMILES, hydrogens last):

C=CC(C=C)OC#N:

bond	length (Å)
C1=C2	1.331
C2-C3	1.491
C3-C4	1.488
C4=C5	1.330
C3-O6	1.488
O6-C7	1.290
C7#N8	1.161

angle	value (degrees)
C1-C2-C3	122.4
C2-C3-C4	113.6
C2-C3-O6	108.8
C4-C3-O6	105.3
C3-C4-C5	122.6
C3-O6-C7	113.1
O6-C7-N8	179.0

C=C[C@@H](CN)OC#N:

bond	length (Å)
C1=C2	1.331
C2-C3	1.489
C3-C4	1.512
C4-N5	1.455
C3-O6	1.486
O6-C7	1.288
C7#N8	1.162

angle	value (degrees)
C1-C2-C3	122.3
C2-C3-C4	113.8
C2-C3-O6	109.8
C4-C3-O6	108.7
C3-C4-N5	110.0
C3-O6-C7	114.2
O6-C7-N8	178.9

C=C[C@@H](CO)OC#N:

bond	length (Å)
C1=C2	1.331
C2-C3	1.487
C3-C4	1.511
C4-O5	1.407
C3-O6	1.481
O6-C7	1.290
C7#N8	1.161

angle	value (degrees)
C1-C2-C3	122.5
C2-C3-C4	113.6
C2-C3-O6	109.7
C4-C3-O6	103.8
C3-C4-O5	112.3
C3-O6-C7	113.6
O6-C7-N8	179.0

C=C[C@@H](Cc1ccccc1)OC#N:

bond	length (Å)
C1=C2	1.331
C2-C3	1.491
C3-C4	1.523
C4-C5	1.504
C5:C6	1.395
C6:C7	1.389
C7:C8	1.391
C8:C9	1.390
C9:C10	1.391
C3-O11	1.479
O11-C12	1.287
C12#N13	1.162
C10:C5	1.393

angle	value (degrees)
C1-C2-C3	122.7
C2-C3-C4	113.2
C2-C3-O11	109.5
C4-C3-O11	109.9
C3-C4-C5	112.8
C4-C5-C6	120.2
C4-C5-C10	120.8
C6-C5-C10	119.0
C5-C6-C7	120.7
C6-C7-C8	120.0
C7-C8-C9	119.7
C8-C9-C10	120.2
C9-C10-C5	120.5
C3-O11-C12	114.4

C=C[C@@H](F)OC#N:

bond	length (Å)
C1=C2	1.329
C2-C3	1.489
C3-F4	1.355
C3-O5	1.438
O5-C6	1.299
C6#N7	1.159

angle	value (degrees)
C1-C2-C3	123.0
C2-C3-F4	111.7
C2-C3-O5	111.5
F4-C3-O5	107.9
C3-O5-C6	114.8
O5-C6-N7	177.3

C=C[C@@H](OC#N)C(F)F:

bond	length (Å)
C1=C2	1.331
C2-C3	1.487
C3-O4	1.465
O4-C5	1.292
C5#N6	1.160
C3-C7	1.517
C7-F8	1.352
C7-F9	1.351

angle	value (degrees)
C1-C2-C3	121.6
C2-C3-O4	111.1
C2-C3-C7	114.1
O4-C3-C7	103.3
C3-O4-C5	113.3
O4-C5-N6	179.0
C3-C7-F8	108.2
C3-C7-F9	110.4
F8-C7-F9	108.0